Bond dissociation enthalpy by substituent, calculated (isolated molecules, 298.15 K, from a machine-learned potential, ±0.5 kcal/mol)

| substituent | molecule | product | bond dissociation enthalpy (kcal/mol) |
| --- | --- | --- | --- |
| 2-oxopropyl | C=CC(CN)CCC(C)=O | C=C[CH]CN + [CH2]CC(C)=O | 76.2 |
| methylsulfonyl | C=CC(CN)CS(C)(=O)=O | C=C[CH]CN + [CH2]S(C)(=O)=O | 78.3 |
| H | C=CC(C)CN | C=C[CH]CN + [CH3] | 76.2 |
| carbamoyl | C=CC(CN)CC(N)=O | C=C[CH]CN + [CH2]C(N)=O | 74.3 |
| allyl | C=CCCC(C=C)CN | [CH2]CC=C + C=C[CH]CN | 76.0 |
| 4-nitrophenyl | C=CC(CN)Cc1ccc([N+](=O)[O-])cc1 | C=C[CH]CN + [CH2]c1ccc([N+](=O)[O-])cc1 | 63.7 |